# Bond dissociation enthalpies, computed (gas phase, 298.15 K, ±0.5 kcal/mol)

## O=[N+]([O-])c1nc2ccc(S)cc2[nH]1

bond	radicals formed	bond dissociation enthalpy (kcal/mol)
C-H	O=[N+]([O-])c1nc2[c]cc(S)cc2[nH]1 + hydrogen atom, [H]	115.3
C-H	O=[N+]([O-])c1nc2ccc(S)[c]c2[nH]1 + hydrogen atom, [H]	114.5
C-H	O=[N+]([O-])c1nc2c[c]c(S)cc2[nH]1 + hydrogen atom, [H]	113.4
N-H	O=[N+]([O-])C1=Nc2ccc(S)cc2[N]1 + hydrogen atom, [H]	98.4
C-S	O=[N+]([O-])c1nc2cc[c]cc2[nH]1 + sulfanyl radical, [SH]	87.7
S-H	O=[N+]([O-])c1nc2ccc([S])cc2[nH]1 + hydrogen atom, [H]	80.1
C-N	O=[N+][O-] + Sc1ccc2n[c][nH]c2c1	71.9

## CC(C)(CO)CS

bond	radicals formed	bond dissociation enthalpy (kcal/mol)
O-H	CC(C)(C[O])CS + hydrogen atom, [H]	104.8
C-H	[CH2]C(C)(CO)CS + hydrogen atom, [H]	102.2
C-H	CC(C)([CH]O)CS + hydrogen atom, [H]	95.9
C-O	[CH2]C(C)(C)CS + hydroxyl radical, [OH]	95.7
C-H	CC(C)([CH]S)CO + hydrogen atom, [H]	94.3
S-H	CC(C)(CO)C[S] + hydrogen atom, [H]	86.8
C-C	methyl radical, [CH3] + C[C](CO)CS	86.1
C-C	C[C](C)CS + [CH2]O	83.3
C-C	C[C](C)CO + [CH2]S	82.2
C-S	[CH2]C(C)(C)CO + sulfanyl radical, [SH]	75.7

## C=Cc1ccc(C(N)=O)s1

bond	radicals formed	bond dissociation enthalpy (kcal/mol)
C-C	vinyl radical, [CH]=C + NC(=O)c1cc[c]s1	121.8
C-H	C=Cc1[c]cc(C(N)=O)s1 + hydrogen atom, [H]	115.7
C-H	C=Cc1c[c]c(C(N)=O)s1 + hydrogen atom, [H]	114.4
C-H	[CH]=Cc1ccc(C(N)=O)s1 + hydrogen atom, [H]	111.7
N-H	C=Cc1ccc(C([NH])=O)s1 + hydrogen atom, [H]	110.1
C-C	C=Cc1cc[c]s1 + N[C]=O	105.5
C-H	C=[C]c1ccc(C(N)=O)s1 + hydrogen atom, [H]	100.6
C-N	C=Cc1ccc([C]=O)s1 + amino radical, [NH2]	96.8

## NS(=O)(=O)c1ccc(C=O)c2c1CCOC2

bond	radicals formed	bond dissociation enthalpy (kcal/mol)
C-H	NS(=O)(=O)c1[c]cc(C=O)c2c1CCOC2 + hydrogen atom, [H]	114.2
C-H	NS(=O)(=O)c1c[c]c(C=O)c2c1CCOC2 + hydrogen atom, [H]	113.5
N-H	[NH]S(=O)(=O)c1ccc(C=O)c2c1CCOC2 + hydrogen atom, [H]	105.9
C-H	NS(=O)(=O)c1ccc(C=O)c2c1C[CH]OC2 + hydrogen atom, [H]	97.1
C-C	NS(=O)(=O)c1cc[c]c2c1CCOC2 + formyl radical, [CH]=O	96.8
C-H	NS(=O)(=O)c1ccc([C]=O)c2c1CCOC2 + hydrogen atom, [H]	90.8
C-H	NS(=O)(=O)c1ccc(C=O)c2c1[CH]COC2 + hydrogen atom, [H]	87.7
C-S	N[S](=O)=O + O=Cc1cc[c]c2c1COCC2	82.4
C-H	NS(=O)(=O)c1ccc(C=O)c2c1CCO[CH]2 + hydrogen atom, [H]	79.3
N-S	amino radical, [NH2] + O=Cc1ccc([S](=O)=O)c2c1COCC2	76.9

## C#CCN(C)C

bond	radicals formed	bond dissociation enthalpy (kcal/mol)
C-H	[C]#CCN(C)C + hydrogen atom, [H]	132.4
C-C	[C]#C + [CH2]N(C)C	116.1
C-H	C#CCN([CH2])C + hydrogen atom, [H]	93.5
C-H	C#C[CH]N(C)C + hydrogen atom, [H]	81.3
C-N	C#CC[N]C + methyl radical, [CH3]	80.6
C-N	C#C[CH2] + C[N]C	67.8

## Brc1noc(Br)n1

bond	radicals formed	bond dissociation enthalpy (kcal/mol)
C-Br	Brc1n[c]on1 + bromine atom, [Br]	83.9
C-Br	bromine atom, [Br] + Brc1n[c]no1	83.8

## CN(C)C1C=CCC=C1

bond	radicals formed	bond dissociation enthalpy (kcal/mol)
C-H	CN(C)C1[C]=CCC=C1 + hydrogen atom, [H]	109.1
C-H	CN(C)C1C=[C]CC=C1 + hydrogen atom, [H]	108.8
C-H	[CH2]N(C)C1C=CCC=C1 + hydrogen atom, [H]	91.1
C-N	methyl radical, [CH3] + C[N]C1C=CCC=C1	79.7
C-H	CN(C)C1C=C[CH]C=C1 + hydrogen atom, [H]	76.0
C-H	CN(C)[C]1C=CCC=C1 + hydrogen atom, [H]	72.8
C-N	C[N]C + [CH]1C=CCC=C1	54.7

## CC(=O)Oc1cc(CN)[nH]n1

bond	radicals formed	bond dissociation enthalpy (kcal/mol)
C-H	CC(=O)Oc1[c]c(CN)[nH]n1 + hydrogen atom, [H]	121.0
C-C	CC(=O)Oc1c[c][nH]n1 + [CH2]N	104.6
C-O	CC([O])=O + NCc1c[c]n[nH]1	104.1
N-H	CC(=O)OC1=N[N]C(CN)=C1 + hydrogen atom, [H]	101.8
N-H	CC(=O)Oc1cc(C[NH])[nH]n1 + hydrogen atom, [H]	100.3
C-H	[CH2]C(=O)Oc1cc(CN)[nH]n1 + hydrogen atom, [H]	98.2
C-C	methyl radical, [CH3] + NCc1cc(O[C]=O)n[nH]1	93.5
C-H	CC(=O)Oc1cc([CH]N)[nH]n1 + hydrogen atom, [H]	83.8
C-N	[CH2]c1cc(OC(C)=O)n[nH]1 + amino radical, [NH2]	74.6
C-O	acetyl radical, C[C]=O + NCc1cc([O])n[nH]1	73.7